Computed positions (Å), molecules relaxed and distorted. Atoms in the order of the SMILES, hydrogens last

**CS(=O)(=O)/C=C\C=C\CF**

3.856 eV higher:
19
positions
C 0.536 -1.967 -2.165
S 0.597 -0.266 -2.273
O 0.541 0.081 -3.553
O 1.690 0.189 -1.520
C -0.903 0.151 -1.527
C -1.072 0.507 -0.379
C -0.263 0.548 0.931
C -0.661 0.934 2.117
C 0.334 0.981 3.267
F 0.025 0.294 4.146
H 0.594 -2.440 -1.162
H 1.464 -2.397 -2.782
H -0.401 -2.267 -2.788
H -1.630 0.166 -2.154
H -2.212 0.655 0.009
H 0.816 0.381 0.744
H -1.642 1.259 2.284
H 0.435 2.060 3.561
H 1.324 0.677 2.960

Relaxed:
19
positions
C 0.531 -2.032 -2.226
S 0.604 -0.267 -2.236
O 0.546 0.167 -3.600
O 1.700 0.127 -1.400
C -0.921 0.193 -1.497
C -1.117 0.548 -0.217
C -0.151 0.617 0.864
C -0.529 0.966 2.101
C 0.423 1.078 3.238
F -0.022 0.292 4.296
H 0.516 -2.380 -1.197
H 1.432 -2.370 -2.734
H -0.353 -2.355 -2.768
H -1.740 0.180 -2.204
H -2.135 0.812 0.054
H 0.883 0.388 0.649
H -1.568 1.198 2.315
H 0.483 2.103 3.606
H 1.417 0.735 2.955

**C=CC(=O)Cc1ccc(F)cc1**

0.358 eV higher:
21
positions
C -0.197 -2.111 1.843
C -0.322 -2.647 0.642
C 0.324 -2.131 -0.611
O 0.097 -2.614 -1.668
C 1.252 -0.942 -0.482
C 0.532 0.338 -0.445
C -0.438 0.669 -1.352
C -1.173 1.863 -1.345
C -0.909 2.780 -0.313
F -1.555 3.904 -0.225
C 0.052 2.501 0.607
C 0.761 1.287 0.554
H 0.450 -1.227 2.005
H -0.689 -2.559 2.702
H -0.965 -3.511 0.459
H 1.859 -0.948 -1.414
H 1.925 -1.037 0.418
H -0.687 0.012 -2.163
H -1.970 2.112 -2.029
H 0.251 3.229 1.430
H 1.530 1.061 1.336

Relaxed:
21
positions
C -0.175 -2.124 1.853
C -0.335 -2.638 0.631
C 0.311 -2.115 -0.594
O 0.050 -2.613 -1.672
C 1.260 -0.935 -0.502
C 0.499 0.369 -0.424
C -0.479 0.669 -1.375
C -1.185 1.863 -1.320
C -0.899 2.754 -0.302
F -1.580 3.911 -0.241
C 0.062 2.496 0.655
C 0.758 1.293 0.585
H 0.455 -1.265 2.034
H -0.687 -2.547 2.705
H -0.984 -3.487 0.460
H 1.873 -0.963 -1.402
H 1.916 -1.032 0.363
H -0.690 -0.042 -2.163
H -1.945 2.107 -2.048
H 0.257 3.219 1.433
H 1.517 1.077 1.326

**COC[C@@H]1CC[C@H](P(C)C)CC1**

Relaxed:
33
positions
C 4.164 -1.950 1.453
O 2.930 -1.398 1.842
C 2.492 -0.415 0.930
C 1.157 0.138 1.383
C 0.055 -0.932 1.324
C -0.665 -0.896 -0.019
C -1.441 0.422 -0.191
P -1.650 0.806 -1.988
C -3.052 1.992 -1.897
C -2.595 -0.681 -2.511
C -0.716 1.583 0.521
C 0.790 1.354 0.520
H 4.437 -2.696 2.193
H 4.091 -2.428 0.470
H 4.945 -1.184 1.409
H 3.233 0.393 0.868
H 2.398 -0.851 -0.075
H 1.278 0.461 2.419
H -0.674 -0.760 2.120
H 0.494 -1.913 1.510
H -1.346 -1.742 -0.114
H 0.072 -1.003 -0.824
H -2.439 0.302 0.243
H -3.405 2.204 -2.905
H -3.880 1.593 -1.308
H -2.723 2.933 -1.456
H -2.995 -0.514 -3.511
H -3.424 -0.891 -1.831
H -1.941 -1.550 -2.552
H -0.956 2.536 0.047
H -1.066 1.657 1.554
H 1.118 1.192 -0.511
H 1.318 2.238 0.881

6.499 eV higher:
33
positions
C 4.147 -1.924 1.438
O 3.029 -1.348 1.843
C 2.507 -0.476 0.853
C 1.219 0.095 1.385
C 0.043 -0.830 1.325
C -0.722 -0.888 0.019
C -1.456 0.394 -0.231
P -1.648 0.787 -1.823
C -2.967 2.004 -1.853
C -2.673 -0.657 -2.431
C -0.732 1.690 0.552
C 0.793 1.366 0.517
H 4.413 -2.670 2.221
H 4.172 -2.255 0.431
H 5.000 -1.191 1.470
H 3.235 0.270 0.948
H 2.404 -0.727 -0.016
H 1.350 0.524 2.435
H -0.673 -0.847 1.978
H 0.424 -1.900 1.510
H -1.292 -1.769 -0.086
H 0.212 -1.099 -1.027
H -2.455 0.323 0.287
H -3.384 2.217 -3.035
H -3.991 1.609 -1.310
H -2.680 2.849 -1.409
H -2.930 -0.501 -3.545
H -3.369 -0.743 -1.865
H -2.052 -1.562 -2.573
H -0.933 2.462 0.014
H -1.189 1.740 1.519
H 1.238 1.255 -0.650
H 1.325 2.276 0.776

**CO/C(CCc1ccccc1)=N/CC(N)=O**

Relaxed:
32
positions
C 0.162 -0.356 -3.439
O 0.820 0.580 -2.593
C 1.086 0.155 -1.338
C 1.719 1.260 -0.544
C 0.682 2.324 -0.141
C -0.377 1.749 0.757
C -1.542 1.200 0.223
C -2.473 0.573 1.045
C -2.251 0.492 2.414
C -1.099 1.049 2.961
C -0.171 1.672 2.136
N 0.775 -1.019 -0.979
C 1.039 -1.439 0.386
C 0.639 -2.882 0.638
N 0.026 -3.497 -0.395
O 0.859 -3.409 1.714
H 0.022 0.156 -4.385
H -0.798 -0.646 -3.015
H 0.772 -1.247 -3.573
H 2.491 1.720 -1.160
H 2.189 0.851 0.348
H 1.203 3.136 0.368
H 0.230 2.735 -1.044
H -1.714 1.257 -0.844
H -3.369 0.148 0.616
H -2.970 -0.002 3.054
H -0.922 0.991 4.025
H 0.729 2.097 2.563
H 2.097 -1.366 0.647
H 0.481 -0.837 1.108
H -0.253 -4.454 -0.295
H -0.084 -2.995 -1.258

8.365 eV higher:
32
positions
C 0.027 -0.343 -3.483
O 0.821 0.500 -2.489
C 1.092 0.167 -1.349
C 1.676 1.254 -0.439
C 0.701 2.347 -0.234
C -0.330 1.693 0.734
C -1.615 1.290 0.268
C -2.487 0.606 1.024
C -2.192 0.539 2.523
C -1.022 0.999 2.883
C -0.144 1.637 2.190
N 0.747 -1.108 -0.928
C 1.034 -1.321 0.452
C 0.561 -2.848 0.510
N -0.034 -3.345 -0.462
O 0.918 -3.374 1.574
H 0.012 0.155 -4.387
H -0.744 -0.725 -3.115
H 0.681 -1.202 -3.483
H 2.491 1.593 -1.246
H 2.230 0.895 0.289
H 1.196 3.156 0.236
H 0.277 2.721 -1.005
H -1.713 1.221 -0.825
H -3.293 0.159 0.597
H -3.023 0.014 3.079
H -0.847 0.862 4.033
H 0.661 2.143 2.569
H 2.223 -1.268 0.594
H 0.539 -0.817 1.069
H -0.290 -4.257 -0.207
H 0.087 -3.096 -1.192